# Calculated enthalpies of isomers (gas phase, 298.15 K, from a machine-learned potential, ±0.01 eV)

## C7H11NO2S

isomer,relative enthalpy (eV)
C=C[C@@H](S)N/C=C/OC(C)=O,0.079
C=C[C@@H](S)N/C=C\OC(C)=O,0.000

## C11H15NO3S

isomer,relative enthalpy (eV)
CC(C)(C)O/N=C/[C@@H](S)C(=O)c1ccoc1,0.028
CC(C)(C)O/N=C\[C@@H](S)C(=O)c1ccoc1,0.000